Conformers, computed (isolated molecules, atoms numbered as in the SMILES, hydrogens last, ±0.004 eV)

CC(=O)Nc1cncnn1

conformer: shape, energy above the lowest (eV)
1: C1-C2-N4-C5 179°; C2-N4-C5-C6 1°, 0.000
2: C1-C2-N4-C5 0°; C2-N4-C5-C6 180°, 0.182
3: C1-C2-N4-C5 -1°; C2-N4-C5-C6 3°, 0.238

16
CC(=O)Nc1cncnn1 conformer 1, 0.000 eV
C -0.073 2.843 1.007
C -0.224 1.344 0.985
O -0.604 0.711 1.947
N 0.123 0.755 -0.208
C 0.114 -0.599 -0.520
C -0.279 -1.632 0.351
N -0.245 -2.881 -0.076
C 0.174 -3.057 -1.336
N 0.553 -2.110 -2.182
N 0.520 -0.851 -1.759
H -0.000 3.280 0.014
H -0.923 3.265 1.534
H 0.827 3.089 1.568
H 0.430 1.337 -0.970
H -0.606 -1.427 1.357
H 0.212 -4.068 -1.712

16
CC(=O)Nc1cncnn1 conformer 2, 0.182 eV
C 1.282 -1.911 -0.902
C -0.070 -1.545 -1.428
O -0.625 -2.148 -2.320
N -0.750 -0.455 -0.875
C -0.425 0.440 0.125
C -1.356 1.453 0.446
N -1.101 2.324 1.389
C 0.093 2.167 1.997
N 0.992 1.242 1.729
N 0.729 0.348 0.765
H 1.621 -2.778 -1.459
H 1.234 -2.128 0.162
H 1.976 -1.082 -1.014
H -1.646 -0.321 -1.319
H -2.300 1.530 -0.081
H 0.345 2.863 2.782

16
CC(=O)Nc1cncnn1 conformer 3, 0.238 eV
C 1.105 2.042 0.415
C 0.540 1.779 -0.952
O 0.642 2.580 -1.855
N -0.122 0.588 -1.202
C -0.408 -0.541 -0.453
C -0.105 -0.767 0.901
N -0.449 -1.904 1.474
C -1.083 -2.784 0.692
N -1.391 -2.613 -0.586
N -1.046 -1.472 -1.165
H 1.846 1.291 0.683
H 1.576 3.018 0.387
H 0.319 2.042 1.169
H -0.452 0.514 -2.155
H 0.406 -0.047 1.517
H -1.378 -3.725 1.131

N#C[C@@H]1C[C@H](C(=O)Nc2ccccc2)S[C@@H]1OC(F)(F)F

1: C4-C5-C6-O7 81°; C5-C6-N8-C9 175°; C6-N8-C9-C10 1°; S15-C16-O17-C18 96°; C16-O17-C18-F19 -57°, 0.000
2: C4-C5-C6-O7 80°; C5-C6-N8-C9 175°; C6-N8-C9-C10 1°; S15-C16-O17-C18 96°; C16-O17-C18-F19 62°, 0.000
3: C4-C5-C6-O7 85°; C5-C6-N8-C9 174°; C6-N8-C9-C10 4°; S15-C16-O17-C18 95°; C16-O17-C18-F19 62°, 0.001
4: C4-C5-C6-O7 82°; C5-C6-N8-C9 175°; C6-N8-C9-C10 -174°; S15-C16-O17-C18 67°; C16-O17-C18-F19 -86°, 0.009

N#C[C@@H]1C[C@H](C(=O)Nc2ccccc2)S[C@H]1OC(F)(F)F

1: C4-C5-C6-O7 60°; C5-C6-N8-C9 178°; C6-N8-C9-C10 -173°; S15-C16-O17-C18 -140°; C16-O17-C18-F19 62°, 0.000
2: C4-C5-C6-O7 70°; C5-C6-N8-C9 174°; C6-N8-C9-C10 -155°; S15-C16-O17-C18 -139°; C16-O17-C18-F19 -177°, 0.001
3: C4-C5-C6-O7 81°; C5-C6-N8-C9 178°; C6-N8-C9-C10 -1°; S15-C16-O17-C18 -89°; C16-O17-C18-F19 176°, 0.070
4: C4-C5-C6-O7 80°; C5-C6-N8-C9 176°; C6-N8-C9-C10 -2°; S15-C16-O17-C18 -90°; C16-O17-C18-F19 55°, 0.070

CC(=O)[C@@H](O)Cc1nnco1

1: C1-C2-C4-O5 18°; C2-C4-O5-H16 68°; C2-C4-C6-C7 -67°; C4-C6-C7-N8 -14°; hydrogen bond O5-H···N8 2.08 Å, 0.000
2: C1-C2-C4-O5 26°; C2-C4-O5-H16 -173°; C2-C4-C6-C7 177°; C4-C6-C7-N8 11°; hydrogen bond O5-H···N8 2.10 Å, 0.008
3: C1-C2-C4-O5 -178°; C2-C4-O5-H16 -3°; C2-C4-C6-C7 -55°; C4-C6-C7-N8 92°; hydrogen bond O5-H···O3 1.96 Å, 0.023
4: C1-C2-C4-O5 178°; C2-C4-O5-H16 1°; C2-C4-C6-C7 75°; C4-C6-C7-N8 -116°; hydrogen bond O5-H···O3 1.95 Å, 0.062
5: C1-C2-C4-O5 -179°; C2-C4-O5-H16 -3°; C2-C4-C6-C7 82°; C4-C6-C7-N8 16°; hydrogen bond O5-H···O3 1.95 Å, 0.071

19
CC(=O)[C@@H](O)Cc1nnco1 conformer 1, 0.000 eV
C 2.246 0.176 1.378
C 0.751 0.271 1.447
O 0.081 -0.397 2.204
C 0.064 1.290 0.527
O 0.873 1.716 -0.541
C -1.298 0.766 0.078
C -1.134 -0.413 -0.807
N -0.050 -0.822 -1.377
N -0.392 -1.965 -2.114
C -1.649 -2.128 -1.916
O -2.199 -1.192 -1.104
H 2.608 -0.399 2.224
H 2.694 1.167 1.349
H 2.522 -0.324 0.449
H -0.105 2.175 1.145
H 0.992 0.954 -1.124
H -1.833 1.549 -0.459
H -1.883 0.475 0.948
H -2.288 -2.898 -2.307

19
CC(=O)[C@@H](O)Cc1nnco1 conformer 2, 0.008 eV
C 1.983 -2.447 -0.798
C 0.659 -1.770 -0.990
O -0.112 -2.063 -1.876
C 0.280 -0.691 0.020
O 1.459 -0.134 0.553
C -0.620 0.351 -0.634
C -1.050 1.364 0.358
N -0.597 1.542 1.553
N -1.303 2.627 2.092
C -2.110 2.997 1.165
O -2.018 2.255 0.035
H 2.057 -2.841 0.215
H 2.783 -1.717 -0.904
H 2.087 -3.243 -1.529
H -0.290 -1.201 0.809
H 1.185 0.465 1.259
H -0.080 0.845 -1.443
H -1.489 -0.136 -1.072
H -2.824 3.798 1.188

19
CC(=O)[C@@H](O)Cc1nnco1 conformer 3, 0.023 eV
C -0.245 1.634 -1.707
C 0.262 1.570 -0.299
O -0.144 2.293 0.585
C 1.339 0.543 0.042
O 1.643 0.605 1.403
C 0.923 -0.883 -0.340
C -0.367 -1.280 0.275
N -1.546 -1.155 -0.234
N -2.444 -1.627 0.733
C -1.714 -1.992 1.726
O -0.389 -1.808 1.523
H -0.715 2.597 -1.880
H 0.557 1.466 -2.424
H -0.988 0.845 -1.834
H 2.222 0.799 -0.557
H 1.110 1.334 1.754
H 1.709 -1.560 -0.010
H 0.820 -0.969 -1.420
H -2.030 -2.411 2.663

19
CC(=O)[C@@H](O)Cc1nnco1 conformer 4, 0.062 eV
C 0.231 0.377 -1.920
C -0.042 1.534 -1.006
O -0.415 2.614 -1.413
C 0.154 1.358 0.498
O -0.101 2.567 1.149
C -0.773 0.281 1.090
C -0.373 -1.110 0.783
N -1.005 -1.997 0.094
N -0.195 -3.142 0.089
C 0.845 -2.831 0.774
O 0.821 -1.564 1.252
H 0.342 0.742 -2.936
H 1.124 -0.165 -1.610
H -0.604 -0.324 -1.876
H 1.195 1.055 0.664
H -0.353 3.189 0.451
H -1.795 0.428 0.746
H -0.755 0.430 2.169
H 1.697 -3.443 1.004

C#Cc1cccc(CC(=O)O)c1

1: C6-C7-C8-C9 78°; C7-C8-C9-O10 -94°; C8-C9-O11-H19 -176°, 0.000
2: C6-C7-C8-C9 -86°; C7-C8-C9-O10 98°; C8-C9-O11-H19 177°, 0.001
3: C6-C7-C8-C9 94°; C7-C8-C9-O10 98°; C8-C9-O11-H19 177°, 0.005
4: C6-C7-C8-C9 86°; C7-C8-C9-O10 -4°; C8-C9-O11-H19 180°, 0.016
5: C6-C7-C8-C9 91°; C7-C8-C9-O10 165°; C8-C9-O11-H19 4°, 0.152

C=C[C@@H](OC(=O)CF)[S@@](C)=O

1: C1-C2-C3-O4 2°; C2-C3-O4-C5 -143°; C3-O4-C5-O6 1°; O4-C5-C7-F8 -2°; C2-C3-S9-C10 -57°, 0.000
2: C1-C2-C3-O4 137°; C2-C3-O4-C5 -150°; C3-O4-C5-O6 19°; O4-C5-C7-F8 -168°; C2-C3-S9-C10 90°, 0.015
3: C1-C2-C3-O4 -2°; C2-C3-O4-C5 -165°; C3-O4-C5-O6 17°; O4-C5-C7-F8 -167°; C2-C3-S9-C10 120°, 0.046
4: C1-C2-C3-O4 -7°; C2-C3-O4-C5 -133°; C3-O4-C5-O6 -2°; O4-C5-C7-F8 177°; C2-C3-S9-C10 -178°, 0.064
5: C1-C2-C3-O4 132°; C2-C3-O4-C5 70°; C3-O4-C5-O6 0°; O4-C5-C7-F8 178°; C2-C3-S9-C10 -13°, 0.096